Deprotonation enthalpy by substituent, calculated (isolated molecules, 298.15 K, from a machine-learned potential, ±0.5 kcal/mol)

substituent: molecule, product, deprotonation enthalpy (kcal/mol)
- cyano: N#CNC(CN)C(=O)O, N#CNC(CN)C(=O)[O-], 323.2
- cyanomethyl: N#CCNC(CN)C(=O)O, N#CCNC(CN)C(=O)[O-], 329.2
- methoxymethyl: COCNC(CN)C(=O)O, COCNC(CN)C(=O)[O-], 336.3
- isopropyl: CC(C)NC(CN)C(=O)O, CC(C)NC(CN)C(=O)[O-], 338.4
- tert-butyl: CC(C)(C)NC(CN)C(=O)O, CC(C)(C)NC(CN)C(=O)[O-], 338.5
- H: NCC(N)C(=O)O, NCC(N)C(=O)[O-], 340.7